Reaction enthalpies from bond strengths (calculated, isolated molecules, 298.15 K, bond dissociation enthalpies in kcal/mol, ±0.5 kcal/mol)

CC(C)NC(=O)NC(C)(C)C + C -> CNC(=O)NC(C)C + CC(C)C; broken N-C in CC(C)NC(=O)NC(C)(C)C 88.5, C-H in C 104.7; formed N-C in CNC(=O)NC(C)C 88.7, C-H in CC(C)C 96.8; ΔH 193.2 - 185.5 = 7.7 kcal/mol

CCNC(=O)NCC#N + ClCl -> CC(Cl)NC(=O)NCC#N + Cl; broken C-H in CCNC(=O)NCC#N 93.2, Cl-Cl in ClCl 57.8; formed C-Cl in CC(Cl)NC(=O)NCC#N 80.5, H-Cl in Cl 103.0; ΔH 151.0 - 183.5 = -32.5 kcal/mol